Proton affinities, calculated (isolated molecules, 298.15 K, from a machine-learned potential, ±0.5 kcal/mol)

FC1CCCCN1:

ion formed: atom, proton affinity (kcal/mol)
- FC1CCCC[NH2+]1: N, 216.0

CC(=O)NC1CC(=O)OC1=O:

- CC(=[OH+])NC1CC(=O)OC1=O: O, 201.0
- CC(=O)NC1CC(=[OH+])OC1=O: O, 195.8